Vibrations (calculated, gas phase, harmonic):

**CN[C@@H]1CC[C@@H](OC)[C@@H](OC(=O)[C@@H]2CN2)C[C@H]1C, C13H24N2O3**

Vibrational wavenumbers, cm⁻¹: 32, 38, 56, 74, 86, 102, 114, 119, 160, 175, 192, 205, 211, 224, 251, 258, 284, 303, 314, 330, 341, 384, 396, 431, 447, 472, 500, 558, 616, 668, 715, 764, 767, 791, 822, 849, 867, 888, 898, 926, 946, 973, 986, 989, 1010, 1018, 1030, 1047, 1064, 1082, 1112, 1119, 1126, 1142, 1146, 1152, 1156, 1173, 1182, 1186, 1188, 1199, 1235, 1244, 1256, 1266, 1283, 1285, 1310, 1322, 1333, 1342, 1347, 1369, 1380, 1385, 1392, 1399, 1405, 1415, 1434, 1441, 1460, 1481, 1485, 1488, 1496, 1498, 1501, 1504, 1508, 1509, 1519, 1523, 1526, 1776, 2965, 2974, 2995, 3004, 3012, 3031, 3037, 3041, 3045, 3070, 3073, 3076, 3080, 3093, 3106, 3113, 3120, 3134, 3136, 3138, 3200, 3237, 3487, 3506
Zero-point energy: 10.133 eV
Entropy at 298.15 K (vibrations below 60 cm^-1 counted as 60): 587.8 J/(mol K)
Rotational constants (GHz): 0.544, 0.295, 0.244

**CN[C@@H]1CC[C@@H](OC)[C@H](OC(=O)[C@@H]2CN2)C[C@H]1C, C13H24N2O3**

Vibrational wavenumbers, cm⁻¹: 42, 52, 61, 80, 88, 106, 118, 136, 161, 174, 202, 210, 229, 249, 250, 267, 287, 311, 334, 339, 359, 379, 403, 426, 482, 501, 510, 555, 626, 683, 702, 768, 796, 814, 843, 857, 860, 872, 898, 914, 932, 966, 971, 991, 1003, 1010, 1019, 1064, 1068, 1091, 1112, 1116, 1121, 1137, 1145, 1154, 1162, 1173, 1185, 1198, 1202, 1208, 1228, 1238, 1261, 1272, 1302, 1314, 1325, 1328, 1341, 1355, 1367, 1375, 1383, 1402, 1403, 1408, 1409, 1414, 1423, 1430, 1463, 1476, 1482, 1486, 1487, 1501, 1502, 1506, 1507, 1508, 1512, 1518, 1525, 1788, 2928, 2978, 2987, 3005, 3024, 3026, 3042, 3051, 3057, 3067, 3078, 3084, 3088, 3097, 3098, 3104, 3114, 3130, 3133, 3139, 3202, 3230, 3393, 3493
Zero-point energy: 10.151 eV
Entropy at 298.15 K (vibrations below 60 cm^-1 counted as 60): 579.4 J/(mol K)
Rotational constants (GHz): 0.504, 0.363, 0.299

**CN[C@@H]1CC[C@H](OC)[C@@H](OC(=O)[C@@H]2CN2)C[C@@H]1C, C13H24N2O3**

Vibrational wavenumbers, cm⁻¹: 28, 38, 55, 64, 84, 86, 94, 131, 147, 168, 182, 201, 218, 231, 252, 278, 292, 296, 305, 337, 348, 374, 393, 419, 474, 500, 527, 554, 627, 660, 702, 733, 774, 820, 842, 850, 871, 887, 902, 912, 938, 968, 978, 989, 1003, 1014, 1031, 1051, 1070, 1093, 1109, 1117, 1119, 1138, 1143, 1150, 1153, 1171, 1177, 1182, 1188, 1198, 1224, 1234, 1252, 1258, 1265, 1286, 1310, 1323, 1332, 1338, 1352, 1369, 1375, 1380, 1393, 1404, 1408, 1417, 1430, 1445, 1460, 1481, 1485, 1486, 1490, 1501, 1504, 1506, 1507, 1511, 1515, 1516, 1529, 1774, 2977, 2988, 2999, 3012, 3015, 3029, 3033, 3034, 3054, 3056, 3068, 3074, 3086, 3092, 3100, 3106, 3120, 3122, 3137, 3140, 3206, 3237, 3484, 3525
Zero-point energy: 10.129 eV
Entropy at 298.15 K (vibrations below 60 cm^-1 counted as 60): 592.7 J/(mol K)
Rotational constants (GHz): 0.643, 0.240, 0.191

**CN[C@@H]1CC[C@@H](OC)O[C@@]1(Sc1ncno1)B(O)O, C9H16BN3O5S**

Vibrational wavenumbers, cm⁻¹: 28, 55, 59, 65, 98, 104, 109, 113, 133, 146, 165, 183, 207, 240, 248, 253, 278, 297, 322, 334, 376, 410, 430, 463, 502, 515, 530, 546, 568, 590, 624, 634, 653, 685, 722, 835, 850, 857, 890, 920, 924, 970, 972, 998, 1001, 1012, 1030, 1046, 1072, 1082, 1099, 1121, 1130, 1153, 1180, 1185, 1186, 1192, 1218, 1221, 1236, 1249, 1263, 1286, 1327, 1351, 1370, 1379, 1385, 1402, 1442, 1453, 1462, 1477, 1482, 1490, 1498, 1500, 1505, 1519, 1521, 1547, 1572, 2903, 2970, 2983, 3020, 3041, 3055, 3087, 3096, 3100, 3113, 3133, 3155, 3269, 3524, 3816, 3850
Zero-point energy: 7.542 eV
Entropy at 298.15 K (vibrations below 60 cm^-1 counted as 60): 594.4 J/(mol K)
Rotational constants (GHz): 0.440, 0.319, 0.248

**CN[C@@H]1CC[C@@H](OC)O[C@]1(Sc1ncno1)B(O)O, C9H16BN3O5S**

Vibrational wavenumbers, cm⁻¹: 36, 41, 54, 66, 78, 104, 107, 121, 145, 153, 168, 189, 207, 232, 258, 267, 298, 304, 326, 342, 370, 412, 441, 471, 494, 521, 523, 543, 553, 621, 650, 663, 688, 732, 818, 834, 882, 919, 920, 931, 952, 961, 969, 986, 1001, 1019, 1036, 1042, 1087, 1097, 1108, 1124, 1156, 1174, 1179, 1180, 1187, 1201, 1207, 1214, 1236, 1264, 1269, 1286, 1332, 1341, 1355, 1387, 1396, 1414, 1436, 1455, 1463, 1471, 1483, 1490, 1493, 1496, 1503, 1513, 1522, 1529, 1568, 2955, 2978, 3007, 3018, 3026, 3058, 3073, 3107, 3114, 3116, 3148, 3160, 3271, 3408, 3519, 3840
Zero-point energy: 7.555 eV
Entropy at 298.15 K (vibrations below 60 cm^-1 counted as 60): 590.9 J/(mol K)
Rotational constants (GHz): 0.453, 0.343, 0.243

**CN[C@@H]1CC[C@H](OC)O[C@@]1(Sc1ncno1)B(O)O, C9H16BN3O5S**

Vibrational wavenumbers, cm⁻¹: 14, 23, 76, 85, 91, 101, 125, 141, 148, 153, 169, 192, 206, 220, 237, 272, 278, 302, 318, 327, 371, 391, 466, 483, 507, 520, 550, 598, 619, 624, 633, 644, 678, 720, 770, 824, 859, 889, 898, 911, 916, 956, 973, 997, 1001, 1013, 1031, 1084, 1098, 1107, 1132, 1146, 1157, 1168, 1183, 1186, 1187, 1200, 1204, 1211, 1226, 1269, 1278, 1287, 1348, 1354, 1375, 1378, 1386, 1404, 1433, 1463, 1472, 1480, 1492, 1494, 1498, 1502, 1505, 1509, 1521, 1529, 1575, 3011, 3011, 3019, 3031, 3044, 3079, 3085, 3091, 3099, 3136, 3137, 3150, 3269, 3497, 3558, 3727
Zero-point energy: 7.569 eV
Entropy at 298.15 K (vibrations below 60 cm^-1 counted as 60): 583.9 J/(mol K)
Rotational constants (GHz): 0.533, 0.299, 0.255